Molecules relaxed and distorted: computed positions (Å); atoms in the order of the SMILES, hydrogens last

C=C(C)[C@H](O)/C=C/OC

1.337 eV higher:
C1: at (0.569, 1.716, 2.218)
C2: at (0.383, 0.432, 1.723)
C3: at (-0.610, -0.484, 2.255)
C4: at (1.102, 0.062, 0.503)
O5: at (2.272, 0.933, 0.193)
C6: at (0.224, -0.060, -0.718)
C7: at (-0.004, -1.204, -1.432)
O8: at (-0.745, -1.526, -2.450)
C9: at (-1.490, -0.277, -2.978)
H10: at (1.312, 2.469, 1.843)
H11: at (0.048, 2.004, 3.119)
H12: at (-1.390, -0.785, 1.437)
H13: at (-0.090, -1.459, 2.569)
H14: at (-1.104, -0.110, 3.122)
H15: at (1.551, -0.969, 0.709)
H16: at (2.493, 0.678, -0.673)
H17: at (-0.271, 0.793, -0.982)
H18: at (0.545, -2.209, -1.093)
H19: at (-2.076, -0.647, -3.923)
H20: at (-2.146, 0.084, -2.145)
H21: at (-0.707, 0.500, -3.248)

Relaxed:
C1: at (0.605, 1.683, 2.240)
C2: at (0.387, 0.488, 1.692)
C3: at (-0.601, -0.496, 2.244)
C4: at (1.123, 0.025, 0.460)
O5: at (2.200, 0.919, 0.201)
C6: at (0.208, -0.061, -0.726)
C7: at (0.041, -1.211, -1.386)
O8: at (-0.738, -1.443, -2.463)
C9: at (-1.447, -0.323, -2.961)
H10: at (1.334, 2.361, 1.825)
H11: at (0.057, 1.989, 3.120)
H12: at (-1.367, -0.738, 1.506)
H13: at (-0.108, -1.432, 2.510)
H14: at (-1.087, -0.100, 3.133)
H15: at (1.518, -0.979, 0.666)
H16: at (2.522, 0.720, -0.681)
H17: at (-0.297, 0.852, -1.010)
H18: at (0.548, -2.115, -1.081)
H19: at (-2.016, -0.676, -3.814)
H20: at (-2.124, 0.075, -2.203)
H21: at (-0.758, 0.463, -3.274)

O=C/C(CBr)=N/O

Relaxed:
O1: at (0.883, 2.187, -0.895)
C2: at (0.590, 1.630, 0.136)
C3: at (0.147, 0.217, 0.179)
C4: at (-0.005, -0.553, -1.080)
Br5: at (-1.851, -0.427, -1.693)
N6: at (-0.074, -0.218, 1.367)
O7: at (-0.496, -1.529, 1.369)
H8: at (0.637, 2.129, 1.115)
H9: at (0.601, -0.116, -1.865)
H10: at (0.200, -1.606, -0.939)
H11: at (-0.632, -1.712, 2.303)

0.119 eV higher:
O1: at (0.882, 2.188, -0.892)
C2: at (0.585, 1.620, 0.125)
C3: at (0.099, 0.209, 0.211)
C4: at (-0.004, -0.575, -1.068)
Br5: at (-1.824, -0.402, -1.728)
N6: at (-0.052, -0.236, 1.379)
O7: at (-0.542, -1.570, 1.343)
H8: at (0.639, 2.125, 1.125)
H9: at (0.580, -0.086, -1.849)
H10: at (0.192, -1.635, -0.950)
H11: at (-0.651, -1.711, 2.279)

CN(C)/C=C\CCc1ccccc1

Relaxed:
C1: at (0.399, -0.061, 2.922)
N2: at (1.319, -0.295, 1.826)
C3: at (1.607, 0.892, 1.053)
C4: at (1.174, -1.523, 1.201)
C5: at (1.292, -1.922, -0.080)
C6: at (1.460, -1.175, -1.371)
C7: at (0.130, -1.068, -2.151)
C8: at (-0.804, -0.072, -1.529)
C9: at (-1.679, -0.433, -0.504)
C10: at (-2.475, 0.520, 0.123)
C11: at (-2.408, 1.854, -0.266)
C12: at (-1.546, 2.226, -1.293)
C13: at (-0.753, 1.269, -1.916)
H14: at (-0.599, 0.234, 2.572)
H15: at (0.302, -0.968, 3.516)
H16: at (0.788, 0.731, 3.561)
H17: at (0.788, 1.179, 0.383)
H18: at (2.512, 0.740, 0.469)
H19: at (1.789, 1.713, 1.745)
H20: at (0.964, -2.305, 1.922)
H21: at (1.180, -2.993, -0.206)
H22: at (1.858, -0.174, -1.236)
H23: at (2.174, -1.716, -1.995)
H24: at (0.346, -0.767, -3.178)
H25: at (-0.338, -2.053, -2.192)
H26: at (-1.729, -1.468, -0.193)
H27: at (-3.148, 0.222, 0.914)
H28: at (-3.026, 2.595, 0.220)
H29: at (-1.492, 3.259, -1.608)
H30: at (-0.081, 1.564, -2.713)

10.200 eV higher:
C1: at (0.344, 0.022, 2.852)
N2: at (1.307, -0.354, 1.740)
C3: at (1.690, 0.905, 1.119)
C4: at (1.173, -1.607, 1.222)
C5: at (1.320, -1.918, -0.234)
C6: at (1.496, -1.283, -1.220)
C7: at (-0.031, -1.066, -2.088)
C8: at (-0.681, -0.092, -1.448)
C9: at (-1.614, -0.399, -0.633)
C10: at (-2.503, 0.337, 0.041)
C11: at (-2.421, 1.837, -0.313)
C12: at (-1.504, 2.197, -1.519)
C13: at (-0.773, 1.190, -1.995)
H14: at (-0.649, 0.254, 2.575)
H15: at (0.194, -0.886, 3.562)
H16: at (0.827, 0.739, 3.600)
H17: at (0.749, 1.030, 0.372)
H18: at (2.388, 0.838, 0.604)
H19: at (1.793, 1.703, 1.785)
H20: at (0.945, -2.315, 1.868)
H21: at (1.153, -3.046, -0.256)
H22: at (1.934, -0.287, -1.337)
H23: at (2.240, -1.825, -1.879)
H24: at (0.469, -0.711, -3.240)
H25: at (-0.315, -1.950, -2.136)
H26: at (-1.763, -1.391, -0.182)
H27: at (-3.057, 0.161, 0.862)
H28: at (-3.080, 2.692, 0.238)
H29: at (-1.594, 3.286, -1.602)
H30: at (-0.062, 1.530, -2.729)

FC[C@H]1C[C@@H]1C(F)F

6.154 eV higher:
F1: at (-2.273, 0.005, 0.006)
C2: at (-1.776, -1.141, 0.156)
C3: at (-0.309, -0.630, -0.238)
C4: at (0.171, 0.041, -1.149)
C5: at (0.305, 0.769, 0.083)
C6: at (1.529, 0.860, 0.606)
F7: at (1.590, 0.873, 2.045)
F8: at (2.454, 0.134, 0.323)
H9: at (-1.947, -1.337, 1.254)
H10: at (-1.843, -2.006, -0.419)
H11: at (0.446, -1.352, 0.163)
H12: at (0.924, -0.180, -1.862)
H13: at (-0.713, 0.530, -1.870)
H14: at (-0.527, 1.586, 0.275)
H15: at (2.027, 2.103, 0.354)

Relaxed:
F1: at (-2.495, 0.047, -0.122)
C2: at (-1.681, -1.020, 0.236)
C3: at (-0.250, -0.704, -0.072)
C4: at (0.105, 0.102, -1.285)
C5: at (0.244, 0.700, 0.089)
C6: at (1.601, 0.936, 0.655)
F7: at (1.555, 0.897, 2.017)
F8: at (2.467, -0.039, 0.264)
H9: at (-1.826, -1.195, 1.302)
H10: at (-2.022, -1.889, -0.325)
H11: at (0.443, -1.487, 0.203)
H12: at (1.011, -0.165, -1.807)
H13: at (-0.704, 0.476, -1.893)
H14: at (-0.482, 1.448, 0.371)
H15: at (2.035, 1.894, 0.371)

CSNC(=O)NC(=O)O

3.332 eV higher:
C1: at (-0.121, 1.350, -2.233)
S2: at (1.431, 1.112, -1.232)
N3: at (0.729, 1.129, 0.399)
C4: at (0.117, 0.092, 1.116)
O5: at (-0.241, 0.369, 2.204)
N6: at (0.112, -0.908, 0.402)
C7: at (-0.391, -2.273, 1.095)
O8: at (-0.260, -3.333, 0.436)
O9: at (-0.976, -2.113, 2.262)
H10: at (-0.292, 2.385, -1.968)
H11: at (-0.859, 0.605, -2.095)
H12: at (0.276, 1.227, -3.401)
H13: at (0.763, 2.172, 1.025)
H14: at (0.622, -1.361, -0.344)
H15: at (-0.751, -1.143, 2.363)

Relaxed:
C1: at (-0.068, 1.397, -2.217)
S2: at (1.388, 1.087, -1.202)
N3: at (0.755, 1.214, 0.349)
C4: at (0.178, 0.206, 1.081)
O5: at (-0.294, 0.432, 2.190)
N6: at (0.168, -1.026, 0.492)
C7: at (-0.383, -2.205, 1.038)
O8: at (-0.325, -3.231, 0.423)
O9: at (-0.942, -2.069, 2.226)
H10: at (-0.450, 2.399, -2.042)
H11: at (-0.837, 0.653, -2.027)
H12: at (0.268, 1.313, -3.250)
H13: at (0.755, 2.105, 0.819)
H14: at (0.628, -1.143, -0.398)
H15: at (-0.843, -1.133, 2.516)

N#Cc1nccc(C2CC2)n1

11.732 eV higher:
N1: at (-2.957, 3.197, -0.312)
C2: at (-2.083, 2.237, -0.666)
C3: at (-1.145, 1.677, -0.999)
N4: at (-0.341, 1.754, -2.161)
C5: at (0.759, 0.860, -2.475)
C6: at (1.104, -0.146, -1.641)
C7: at (0.392, -0.189, -0.270)
C8: at (0.622, -0.963, 0.821)
C9: at (-0.553, -1.901, 1.731)
C10: at (0.520, -0.852, 2.126)
N11: at (-0.655, 0.618, 0.000)
H12: at (1.154, 1.001, -3.429)
H13: at (1.814, -0.634, -1.706)
H14: at (1.434, -1.964, 0.363)
H15: at (-1.496, -1.344, 1.319)
H16: at (-0.358, -2.726, 1.716)
H17: at (0.108, 0.183, 2.331)
H18: at (1.218, -1.114, 3.059)

Relaxed:
N1: at (-2.936, 3.174, -0.456)
C2: at (-2.053, 2.465, -0.691)
C3: at (-0.950, 1.567, -0.978)
N4: at (-0.354, 1.734, -2.156)
C5: at (0.656, 0.891, -2.393)
C6: at (1.047, -0.076, -1.485)
C7: at (0.345, -0.158, -0.282)
C8: at (0.679, -1.156, 0.746)
C9: at (-0.441, -1.728, 1.586)
C10: at (0.522, -0.775, 2.202)
N11: at (-0.668, 0.679, -0.029)
H12: at (1.158, 1.004, -3.344)
H13: at (1.865, -0.747, -1.701)
H14: at (1.497, -1.815, 0.494)
H15: at (-1.429, -1.354, 1.367)
H16: at (-0.371, -2.774, 1.841)
H17: at (0.170, 0.227, 2.392)
H18: at (1.265, -1.159, 2.883)